# Isomers (calculated, gas phase, 298.15 K, ±0.3 kcal/mol)

## C10H11NO3

{"isomer": "Nc1ccc(/C=C\\OCC(=O)O)cc1", "delta_h_relative_to_the_lowest_isomer_listed_kcal_per_mol": 0.0}
{"isomer": "Nc1ccc(/C=C/OCC(=O)O)cc1", "delta_h_relative_to_the_lowest_isomer_listed_kcal_per_mol": 0.1}

## C9H17NO

{"isomer": "C1CCO[C@@H]2CNC[C@H]2CC1", "delta_h_relative_to_the_lowest_isomer_listed_kcal_per_mol": 1.0}
{"isomer": "C1CCO[C@@H]2CNC[C@@H]2CC1", "delta_h_relative_to_the_lowest_isomer_listed_kcal_per_mol": 0.0}

## C11H12

{"isomer": "C=C(C)[C@@H]1C=CC2=CC=C[C@@H]21", "delta_h_relative_to_the_lowest_isomer_listed_kcal_per_mol": 0.0}
{"isomer": "C=C(C)[C@@H]1C=CC2=CC=C[C@H]21", "delta_h_relative_to_the_lowest_isomer_listed_kcal_per_mol": 0.5}

## C6H10BrNO2

{"isomer": "CC(=O)NC[C@@H](Br)[C@H]1CO1", "delta_h_relative_to_the_lowest_isomer_listed_kcal_per_mol": 0.3}
{"isomer": "CC(=O)NC[C@@H](Br)[C@@H]1CO1", "delta_h_relative_to_the_lowest_isomer_listed_kcal_per_mol": 0.0}

## C15H15F3N2O3S

{"isomer": "C=C/C(C=O)=C(/C)CC(=O)c1cc(N(N)C=C)sc1OC(F)(F)F", "delta_h_relative_to_the_lowest_isomer_listed_kcal_per_mol": 1.7}
{"isomer": "C=C/C(C=O)=C(\\C)CC(=O)c1cc(N(N)C=C)sc1OC(F)(F)F", "delta_h_relative_to_the_lowest_isomer_listed_kcal_per_mol": 0.0}

## C14H24ClN3O3

{"isomer": "CCO[C@@H]1CCCCN(CNc2ncco2)[C@](Cl)(OC)C1", "delta_h_relative_to_the_lowest_isomer_listed_kcal_per_mol": 7.0}
{"isomer": "CCO[C@@H]1CCCCN(CNc2ncco2)[C@@](Cl)(OC)C1", "delta_h_relative_to_the_lowest_isomer_listed_kcal_per_mol": 0.0}

## C10H18N4O2S

{"isomer": "N[C@@H](Nc1cnns1)[C@@H]1CC[C@H](O)[C@H](CO)C1", "delta_h_relative_to_the_lowest_isomer_listed_kcal_per_mol": 0.8}
{"isomer": "N[C@@H](Nc1cnns1)[C@@H]1CC[C@@H](O)[C@@H](CO)C1", "delta_h_relative_to_the_lowest_isomer_listed_kcal_per_mol": 2.1}
{"isomer": "N[C@@H](Nc1cnns1)[C@@H]1CC[C@@H](O)[C@H](CO)C1", "delta_h_relative_to_the_lowest_isomer_listed_kcal_per_mol": 0.0}
{"isomer": "N[C@@H](Nc1cnns1)[C@@H]1CC[C@H](O)[C@@H](CO)C1", "delta_h_relative_to_the_lowest_isomer_listed_kcal_per_mol": 1.7}

## C5H7NO2

{"isomer": "COC[C@@H]1O[C@H]1C#N", "delta_h_relative_to_the_lowest_isomer_listed_kcal_per_mol": 45.7}
{"isomer": "NCC(=O)/C=C/C=O", "delta_h_relative_to_the_lowest_isomer_listed_kcal_per_mol": 17.5}
{"isomer": "NC(=O)/C=C\\CC=O", "delta_h_relative_to_the_lowest_isomer_listed_kcal_per_mol": 0.0}
{"isomer": "N[C@@H]1C=C(C(=O)O)C1", "delta_h_relative_to_the_lowest_isomer_listed_kcal_per_mol": 15.6}